Deprotonation enthalpies (computed, gas phase, 298.15 K, ±2 kJ/mol)

C=CCOC(=O)CC(F)(F)F

ion formed,atom,deprotonation enthalpy (kJ/mol)
C=CCOC(=O)[CH-]C(F)(F)F,C,1462.7

C=CCOC(=O)CC1CCC1

ion formed,atom,deprotonation enthalpy (kJ/mol)
C=CCOC(=O)[CH-]C1CCC1,C,1534.3

C=CCOC(=O)CC1CO1

ion formed,atom,deprotonation enthalpy (kJ/mol)
C=CCOC(=O)[CH-]C1CO1,C,1502.1